# Enthalpies of isomers (computed, isolated molecules, 298.15 K, ±0.9 kJ/mol)

## C19H23NO2

isomer	ΔH relative to the lowest isomer listed (kJ/mol)
CN[C@H](C)c1cccc([C@H](C)OCC(=O)c2ccccc2)c1	0.0
CN[C@H](C)c1cccc([C@@H](C)OCC(=O)c2ccccc2)c1	3.5

## C9H19NO

isomer	ΔH relative to the lowest isomer listed (kJ/mol)
CC[C@]1(OC)CNCC[C@@H]1C	2.9
CC[C@]1(OC)CNCC[C@H]1C	0.0

## C8H14

isomer	ΔH relative to the lowest isomer listed (kJ/mol)
C[C@H]1CC[C@H]1C1CC1	5.7
C[C@H]1CC[C@@H]1C1CC1	0.0